**Conformers, calculated (isolated molecules, atoms numbered as in the SMILES, hydrogens last, from a machine-learned potential, ±0.004 eV)**

**NCc1ccc(C2CC2)nc1**

| conformer | shape | relative energy (eV) |
| --- | --- | --- |
| 1 | H12-N1-C2-C3 177°; N1-C2-C3-C4 -49°; C5-C6-C7-C8 -144° | 0.000 |
| 2 | H12-N1-C2-C3 177°; N1-C2-C3-C4 -47°; C5-C6-C7-C8 35° | 0.074 |
| 3 | H12-N1-C2-C3 57°; N1-C2-C3-C4 78°; C5-C6-C7-C8 34° | 0.093 |
| 4 | H12-N1-C2-C3 64°; N1-C2-C3-C4 -133°; C5-C6-C7-C8 38° | 0.108 |
| 5 | H12-N1-C2-C3 -58°; N1-C2-C3-C4 81°; C5-C6-C7-C8 135° | 0.175 |

**C#C[C@H](OCC)[C@H]1CCN[C@@H](C(F)F)C1**

| conformer | shape | relative energy (eV) |
| --- | --- | --- |
| 1 | C2-C3-O4-C5 67°; C3-O4-C5-C6 180°; C2-C3-C7-C8 63°; N10-C11-C12-F13 -178°; C3 on C7 equatorial; C12 on C11 equatorial | 0.000 |
| 2 | C2-C3-O4-C5 67°; C3-O4-C5-C6 179°; C2-C3-C7-C8 -179°; N10-C11-C12-F13 -56°; C3 on C7 equatorial; C12 on C11 equatorial | 0.068 |
| 3 | C2-C3-O4-C5 68°; C3-O4-C5-C6 -180°; C2-C3-C7-C8 64°; N10-C11-C12-F13 -57°; C3 on C7 equatorial; C12 on C11 equatorial | 0.093 |
| 4 | C2-C3-O4-C5 65°; C3-O4-C5-C6 74°; C2-C3-C7-C8 64°; N10-C11-C12-F13 -57°; C3 on C7 equatorial; C12 on C11 equatorial | 0.145 |

**O=C(O)[C@H]1CC[C@H]([N+](=O)[O-])CS1**

| conformer | shape | relative energy (eV) |
| --- | --- | --- |
| 1 | O1-C2-O3-H13 -1°; O1-C2-C4-C5 -4°; C6-C7-N8-O9 -72°; C2 on C4 equatorial; N8 on C7 equatorial | 0.000 |
| 2 | O1-C2-O3-H13 1°; O1-C2-C4-C5 101°; C6-C7-N8-O9 -72°; C2 on C4 equatorial; N8 on C7 equatorial | 0.034 |
| 3 | O1-C2-O3-H13 -2°; O1-C2-C4-C5 -6°; C6-C7-N8-O9 128° | 0.127 |
| 4 | O1-C2-O3-H13 -2°; O1-C2-C4-C5 -35°; C6-C7-N8-O9 -85° | 0.139 |

**O=C(O)[C@H]1CC[C@@H]([N+](=O)[O-])CS1**

| conformer | shape | relative energy (eV) |
| --- | --- | --- |
| 1 | O1-C2-O3-H13 0°; O1-C2-C4-C5 -99°; C6-C7-N8-O9 61°; C2 on C4 axial; N8 on C7 equatorial | 0.000 |
| 2 | O1-C2-O3-H13 -174°; O1-C2-C4-C5 25°; C6-C7-N8-O9 -74°; C2 on C4 axial; N8 on C7 equatorial | 0.019 |
| 3 | O1-C2-O3-H13 1°; O1-C2-C4-C5 -111°; C6-C7-N8-O9 -9°; C2 on C4 equatorial; N8 on C7 axial | 0.059 |
| 4 | O1-C2-O3-H13 1°; O1-C2-C4-C5 97°; C6-C7-N8-O9 -9°; C2 on C4 equatorial; N8 on C7 axial | 0.074 |
| 5 | O1-C2-O3-H13 2°; O1-C2-C4-C5 129°; C6-C7-N8-O9 30° | 0.141 |